**Computed enthalpies of isomers (isolated molecules, 298.15 K)**

**C10H14Cl2N4O3S4 (±1.4 kJ/mol)**

isomer: relative enthalpy (kJ/mol)
CS[C@@]1(Cl)CCC[C@H](NS(=O)(=O)c2nsc(C(N)=O)n2)[C@@]1(S)Cl: 11
CS[C@@]1(Cl)CCC[C@@H](NS(=O)(=O)c2nsc(C(N)=O)n2)[C@@]1(S)Cl: 4
CS[C@@]1(Cl)CCC[C@@H](NS(=O)(=O)c2nsc(C(N)=O)n2)[C@]1(S)Cl: 1
CS[C@@]1(Cl)CCC[C@H](NS(=O)(=O)c2nsc(C(N)=O)n2)[C@]1(S)Cl: 0

**C4H3FN2O (±1.5 kJ/mol)**

N#CC(O)(C#N)CF: 63
N#C/C=N/C(=O)CF: 61
N#C[C@@H]1NC(=O)[C@H]1F: 33
O=Cc1cc(F)n[nH]1: 16
N#CCC(=O)/N=C\F: 0

**C9H12O2 (±0.9 kJ/mol)**

C=C/C=C(\C(=O)CC)[C@@H]1CO1: 7
C=C/C=C(/C(=O)CC)[C@@H]1CO1: 0

**C6H12N2O3 (±0.9 kJ/mol)**

O=[N+]([O-])[C@@H]1CCC[C@H](CO)N1: 15
O=[N+]([O-])[C@@H]1CCC[C@@H](CO)N1: 0

**C8H13NO2 (±2 kJ/mol)**

C=CO[C@@H](/C=C/CN)[C@H]1CO1: 217
NC[C@@H](CO)Cc1ccco1: 0

**C7H6N6 (±1 kJ/mol)**

C(=N/c1nn[nH]n1)/c1cccnc1: 30
C(=N\c1nn[nH]n1)/c1cccnc1: 0

**C10H10FNO (±1 kJ/mol)**

NC(=O)C/C=C\c1cccc(F)c1: 7
NC(=O)C/C=C/c1cccc(F)c1: 0

**C7H14N2O2 (±2 kJ/mol)**

NC[C@@H]1CCC[C@H](/C=N\O)O1: 236
CO/C(CCN)=N/CC(C)=O: 127
O=C(NCCO)NCC1CC1: 104
C/N=C(\CCC(=O)O)N(C)C: 78
CC(=O)O[C@@H]1CCC[C@@H](N)N1: 0